# Reaction thermochemistry, calculated (isolated molecules, 298.15 K, ±1.7 to 4 kJ/mol)

reaction	type	ΔH (kJ/mol)	ΔG (kJ/mol)
CSc1ccnc(S)c1 + ClCl → CSc1cc(S)ncc1Cl + Cl	chlorination of the aromatic ring	-105	-103
CSc1ccnc(S)c1 + O[N+](=O)[O-] → CSc1ccnc(S)c1[N+](=O)[O-] + O	nitration of the aromatic ring with nitric acid	-83	-77
CSc1ccnc(S)c1 + ClCl → Sc1cc(SCCl)ccn1 + Cl	chlorination of a saturated carbon	-100	-98
CSc1ccnc(S)c1 + ClCl → CSc1cc(S)nc(Cl)c1 + Cl	chlorination of the aromatic ring	-127	-125
BrCN=CCC1CC1 + C → CC1CC1 + CC=NCBr	exchange of groups with methane	10	1
BrCN=CCC1CC1 + [H][H] → BrCNCCC1CC1	hydrogenation of the C=N bond	-112	-76
BrCN=CCC1CC1 + [H][H] → CCCCC=NCBr	opening of the three-membered ring with hydrogen	-152	-120
BrCN=CCC1CC1 + ClCl → ClC1CC1CC=NCBr + Cl	chlorination of a saturated carbon	-118	-115
CC(S)Br + N → CC(N)S + Br	exchange of bromine for amino	5	8
CC(S)Br + ClCl → SC(Br)CCl + Cl	chlorination of a saturated carbon	-111	-109
CC(S)Br + Cl → CC(S)Cl + Br	exchange of bromine for chlorine	8	8
CC(S)Br + C → CC + SCBr	exchange of groups with methane	24	20
CC(=CCCl)c1ccc([N+](=O)[O-])cc1 + C=CC=C → CC1(c2ccc([N+](=O)[O-])cc2)CC=CCC1CCl	Diels-Alder reaction with 1,3-butadiene	-152	-84
CC(=CCCl)c1ccc([N+](=O)[O-])cc1 + [H][H] → CC(CCCl)c1ccc([N+](=O)[O-])cc1	hydrogenation of the C=C bond	-117	-78
CC(=CCCl)c1ccc([N+](=O)[O-])cc1 + Cl → CC(c1ccc([N+](=O)[O-])cc1)C(Cl)CCl	addition of hydrogen chloride to the C=C bond	-55	-6
CC(=CCCl)c1ccc([N+](=O)[O-])cc1 + ClCl → CC(=CCCl)c1ccc([N+](=O)[O-])c(Cl)c1 + Cl	chlorination of the aromatic ring	-92	-90
N=C(N)Cc1ccc(F)cc1 + [H][H] → NC(N)Cc1ccc(F)cc1	hydrogenation of the C=N bond	-54	-17
N=C(N)Cc1ccc(F)cc1 + O[N+](=O)[O-] → N=C(N)Cc1ccc(F)cc1[N+](=O)[O-] + O	nitration of the aromatic ring with nitric acid	-114	-106
N=C(N)Cc1ccc(F)cc1 + O[N+](=O)[O-] → N=C(N)Cc1ccc(F)c([N+](=O)[O-])c1 + O	nitration of the aromatic ring with nitric acid	-95	-89
N=C(N)Cc1ccc(F)cc1 + C → CC(=N)N + Cc1ccc(F)cc1	exchange of groups with methane	10	-2
COC(=O)CC=CC(F)(F)F + C=CC=C → COC(=O)CC1CC=CCC1C(F)(F)F	Diels-Alder reaction with 1,3-butadiene	-178	-111
COC(=O)CC=CC(F)(F)F + O → CO + O=C(O)CC=CC(F)(F)F	hydrolysis of the C(=O)-O bond	21	16
COC(=O)CC=CC(F)(F)F + O → COC(=O)CCC(O)C(F)(F)F	addition of water to the C=C bond	-56	-4
COC(=O)CC=CC(F)(F)F + C → C=CCC(=O)OC + CC(F)(F)F	exchange of groups with methane	1	-6
CC(=O)ON1CC(N(C)C)CC1=O + C → CC + CN(C)C1CC(=O)N(OC=O)C1	exchange of groups with methane	45	43
CC(=O)ON1CC(N(C)C)CC1=O + ClCl → CC(=O)ON1CC(Cl)(N(C)C)CC1=O + Cl	chlorination of a saturated carbon	-140	-139
CC(=O)ON1CC(N(C)C)CC1=O + ClCl → CC(=O)ON1CC(N(C)C)C(Cl)C1=O + Cl	chlorination of a saturated carbon	-107	-104
CP(C)n1ccc(=O)cc1 + O[N+](=O)[O-] → CP(C)n1ccc(=O)c([N+](=O)[O-])c1 + O	nitration of the aromatic ring with nitric acid	-103	-97
CP(C)n1ccc(=O)cc1 + ClCl → CP(C)n1ccc(=O)c(Cl)c1 + Cl	chlorination of the aromatic ring	-115	-113
CP(C)n1ccc(=O)cc1 + O[N+](=O)[O-] → CP(C)n1ccc(=O)cc1[N+](=O)[O-] + O	nitration of the aromatic ring with nitric acid	-88	-81
CP(C)n1ccc(=O)cc1 + ClCl → CP(CCl)n1ccc(=O)cc1 + Cl	chlorination of a saturated carbon	-103	-100